## Computed isomers (isolated molecules, 298.15 K)

### C5H10N2O4 (±0.5 kcal/mol)

isomer,relative enthalpy (kcal/mol)
CC(=O)O[C@@](N)(O)CC(N)=O,0.0
COCOC(=O)[C@@H](N)C(N)=O,26.5
CCCOC(=O)NC[N+](=O)[O-],79.6
CC(=O)OC[C@@H](N)C[N+](=O)[O-],87.2
O=[N+]([O-])N1CCO[C@@H](CO)C1,119.4

### C9H17NS (±0.2 kcal/mol)

isomer,relative enthalpy (kcal/mol)
S[C@@H]1CCC[C@@H]2CCCN[C@H]21,0.0
S[C@@H]1CCC[C@H]2CCCN[C@@H]21,0.5
S[C@@H]1CCC[C@@H]2CCCN[C@@H]21,0.9
S[C@@H]1CCC[C@H]2CCCN[C@H]21,2.8

### C6H11FO (±0.18 kcal/mol)

isomer,relative enthalpy (kcal/mol)
O[C@H]1CC[C@H](F)CC1,0.0
O[C@H]1CC[C@@H](F)CC1,0.3

### C12H11FO (±0.2 kcal/mol)

isomer,relative enthalpy (kcal/mol)
F/C=C/C=C/C=C\Oc1ccccc1,0.0
F/C=C/C=C/C=C/Oc1ccccc1,0.4
F/C=C/C=C\C=C/Oc1ccccc1,1.2
F/C=C/C=C\C=C\Oc1ccccc1,1.5